## Bonds broken and formed, computed (isolated molecules, 298.15 K, bond dissociation enthalpies in kJ/mol, from a machine-learned potential, ±2 kJ/mol)

Sc1cccnc1C1CC1 + ClCl -> Cl + Sc1ccc(Cl)nc1C1CC1; broken H-C in Sc1cccnc1C1CC1 448.5, Cl-Cl in ClCl 242.0; formed H-Cl in Cl 431.1, C-Cl in Sc1ccc(Cl)nc1C1CC1 389.1; ΔH 690.5 - 820.2 = -129.7 kJ/mol

NCC1COC(C(=O)O)C1 + OO -> NCC1COC(O)C1 + O=C(O)O; broken C-C in NCC1COC(C(=O)O)C1 365.8, O-O in OO 209.5; formed C-O in NCC1COC(O)C1 413.3, C-O in O=C(O)O 465.2; ΔH 575.3 - 878.5 = -303.2 kJ/mol